# Bonds broken and formed, calculated (isolated molecules, 298.15 K, bond dissociation enthalpies in kJ/mol, machine-learned potential, ±2 kJ/mol)

C=COC(O)C=CCF + [H][H] (hydrogen) → OCC=CCF + C=CO (vinyl alcohol)
Broken: C-O in C=COC(O)C=CCF 222, H-H in [H][H] (hydrogen) 435
Formed: C-H in OCC=CCF 336, O-H in C=CO (vinyl alcohol) 358
ΔH = 657 - 694 = -37 kJ/mol